Car cut from zinc oxide, Zn13O13, heated, 1.5 ps at each temperature, calculated:

| temperature (K) | bonds left from before heating | pieces | outcome |
| --- | --- | --- | --- |
| 300 | 94% | 1 | bends but holds |
| 700 | 91% | 1 | bends but holds |
| 1100 | 84% | 1 | rearranges |
| 1600 | 84% | 1 | rearranges |
| 2200 | 72% | 1 | rearranges |

Relaxed (Å):
O -5.09 -0.17 3.08
Zn -4.68 -0.22 1.33
O -4.87 -1.59 -0.10
O -3.83 0.90 0.00
O -5.51 0.26 -3.00
Zn -3.12 -1.97 -0.24
Zn -2.00 0.75 -0.11
Zn -4.86 -0.03 -1.35
O -1.51 -1.26 -0.30
O -0.22 1.10 -0.14
Zn 0.32 -0.85 -0.26
Zn 1.03 2.41 0.14
O 2.05 -1.37 -0.19
O 2.77 1.97 -0.56
Zn 3.06 0.10 -0.24
O 6.98 -0.73 -1.76
O 4.87 0.58 0.67
Zn 6.21 -0.55 -0.14
Zn 5.46 -0.16 2.50
Zn 4.19 2.41 0.57
Zn 2.06 3.91 1.74
O 6.47 -1.42 1.56
O 5.12 0.83 3.99
O 3.97 3.54 2.10
Zn 7.33 -2.94 2.04
Zn 4.53 2.35 3.33

Dumbbell cut from silicon, H50Si36, heated, 1.5 ps at each temperature:

temperature (K)  bonds left from before heating  pieces  outcome
300              100%                            1       holds its shape
700              100%                            1       holds its shape
1100             100%                            1       holds its shape
1600             100%                            1       holds its shape
2200             100%                            1       holds its shape

Six-legged bug cut from diamond, C17H22, heated, 1.5 ps at each temperature:

| temperature (K) | bonds left from before heating | pieces | outcome |
| --- | --- | --- | --- |
| 300 | 100% | 1 | holds its shape |
| 700 | 100% | 1 | holds its shape |
| 1100 | 100% | 1 | holds its shape |
| 1600 | 100% | 1 | holds its shape |
| 2200 | 100% | 1 | holds its shape |

Relaxed (Å):
C -0.85 0.91 -0.90
C 0.05 0.03 -0.02
C 0.00 1.77 -1.83
C 0.92 -0.87 -0.89
C 0.87 0.87 -2.70
C 0.96 0.93 0.81
C 0.91 2.69 -1.00
C 1.79 -1.73 0.02
C 1.78 0.01 -1.82
C 2.07 0.27 1.65
C 1.79 1.84 -0.11
C 2.74 -0.83 0.80
C 2.69 0.91 -0.97
C 2.61 2.58 0.94
C 3.62 0.03 -0.10
C 3.17 1.40 1.76
C 4.36 0.85 0.95
H -1.52 0.28 -1.49
H -1.48 1.55 -0.27
H -0.57 -0.59 0.64
H -0.65 2.38 -2.46
H 0.28 -1.51 -1.50
H 0.24 0.22 -3.32
H 1.48 1.48 -3.38
H 0.34 1.57 1.45
H 0.30 3.35 -0.38
H 1.51 3.32 -1.66
H 2.38 -2.44 -0.57
H 1.16 -2.31 0.70
H 2.40 -0.64 -2.44
H 1.71 -0.09 2.61
H 3.38 -1.45 1.45
H 3.30 1.53 -1.63
H 1.95 3.22 1.53
H 3.41 3.20 0.53
H 4.28 -0.56 -0.74
H 3.43 1.66 2.78
H 5.00 0.20 1.54
H 4.98 1.65 0.54